Conformers of Nc1ccc([P@H]COc2ccccc2)cc1, computed (isolated molecules, atoms numbered as in the SMILES, hydrogens last, ±0.004 eV):

| conformer | shape | energy above the lowest (eV) |
| --- | --- | --- |
| 1 | H17-N1-C2-C3 -157°; C4-C5-P6-C7 -106°; C5-P6-C7-O8 -46°; P6-C7-O8-C9 -76°; C7-O8-C9-C10 171° | 0.000 |
| 2 | H17-N1-C2-C3 25°; C4-C5-P6-C7 -104°; C5-P6-C7-O8 -44°; P6-C7-O8-C9 -76°; C7-O8-C9-C10 -11° | 0.001 |
| 3 | H17-N1-C2-C3 -27°; C4-C5-P6-C7 71°; C5-P6-C7-O8 -54°; P6-C7-O8-C9 172°; C7-O8-C9-C10 -174° | 0.002 |
| 4 | H17-N1-C2-C3 -26°; C4-C5-P6-C7 -111°; C5-P6-C7-O8 -54°; P6-C7-O8-C9 173°; C7-O8-C9-C10 -175° | 0.002 |